**Acidities of COc1c(CN)cccc1N(C)C (calculated, gas phase, 298.15 K, ±2 kJ/mol)**

| ion formed | atom | deprotonation enthalpy (kJ/mol) |
| --- | --- | --- |
| COc1c(C[NH-])cccc1N(C)C | N | 1630.5 |